**Electron affinities of radicals (calculated, gas phase, 298.15 K, from a machine-learned potential, ±0.4 kcal/mol)**

radical: anion, electron affinity (kcal/mol)
[O]C=CCCO: [O-]C=CCCO, 52.3
[O]C=CCF: [O-]C=CCF, 53.0
[O]C=CCO: [O-]C=CCO, 51.8
[O]C=Cc1ccc(F)cc1: [O-]C=Cc1ccc(F)cc1, 51.1